Isomers of C11H18O3, computed (isolated molecules, 298.15 K, ±3 kJ/mol)

isomer: relative enthalpy (kJ/mol)
C=C(C)C[C@@H](C)OC(=O)CCC(C)=O: 0.0
C=C(C)CC(=O)O[C@@H](C)CCC(C)=O: 13.1
CC(=O)CC(=O)O[C@@H](C)CC1CCC1: 47.4